Calculated tautomeric equilibria (isolated molecules, 298.15 K, ±0.3 to 1 kcal/mol)

{"tautomer_a": "CC(C)=C1NC(S(=O)(=O)Nc2cccnc2)=CS1", "tautomer_b": "CC(C)c1nc(S(=O)(=O)Nc2cccnc2)cs1", "delta_h_a_to_b_kcal_per_mol": -21.0, "delta_g_a_to_b_kcal_per_mol": -19.8}
{"tautomer_a": "CN(C)C1=NC(=S)CC1", "tautomer_b": "CN(C)c1ccc(S)[nH]1", "delta_h_a_to_b_kcal_per_mol": 6.4, "delta_g_a_to_b_kcal_per_mol": 7.3}
{"tautomer_a": "CN(C)C1=NC(S)=CC1", "tautomer_b": "CN(C)c1ccc(S)[nH]1", "delta_h_a_to_b_kcal_per_mol": -2.9, "delta_g_a_to_b_kcal_per_mol": -2.1}
{"tautomer_a": "CN(C)C1=CCC(S)=N1", "tautomer_b": "CN(C)c1ccc(S)[nH]1", "delta_h_a_to_b_kcal_per_mol": -6.0, "delta_g_a_to_b_kcal_per_mol": -6.2}
{"tautomer_a": "CN(C)C1=CCC(=S)N1", "tautomer_b": "CN(C)c1ccc(S)[nH]1", "delta_h_a_to_b_kcal_per_mol": -1.1, "delta_g_a_to_b_kcal_per_mol": -1.4}
{"tautomer_a": "O=[N+]([O-])COC(O)=CCc1ccccc1", "tautomer_b": "O=C(CCc1ccccc1)OC[N+](=O)[O-]", "delta_h_a_to_b_kcal_per_mol": -25.4, "delta_g_a_to_b_kcal_per_mol": -25.3}
{"tautomer_a": "O=C(CCc1ccccc1)OC=[N+]([O-])O", "tautomer_b": "O=C(CCc1ccccc1)OC[N+](=O)[O-]", "delta_h_a_to_b_kcal_per_mol": -16.3, "delta_g_a_to_b_kcal_per_mol": -15.9}
{"tautomer_a": "[O-][N+](O)=COC(O)=CCc1ccccc1", "tautomer_b": "O=C(CCc1ccccc1)OC[N+](=O)[O-]", "delta_h_a_to_b_kcal_per_mol": -39.6, "delta_g_a_to_b_kcal_per_mol": -39.6}
{"tautomer_a": "CC(Br)=CC=C(O)O", "tautomer_b": "CC(Br)=CCC(=O)O", "delta_h_a_to_b_kcal_per_mol": -19.8, "delta_g_a_to_b_kcal_per_mol": -19.6}
{"tautomer_a": "N=CC=CNc1ccc(Cl)cc1", "tautomer_b": "NC=CC=Nc1ccc(Cl)cc1", "delta_h_a_to_b_kcal_per_mol": -1.6, "delta_g_a_to_b_kcal_per_mol": -1.9}
{"tautomer_a": "N=CCC=Nc1ccc(Cl)cc1", "tautomer_b": "NC=CC=Nc1ccc(Cl)cc1", "delta_h_a_to_b_kcal_per_mol": -9.7, "delta_g_a_to_b_kcal_per_mol": -9.2}
{"tautomer_a": "CCC=C(O)OO", "tautomer_b": "CCCC(=O)OO", "delta_h_a_to_b_kcal_per_mol": -27.1, "delta_g_a_to_b_kcal_per_mol": -26.2}
{"tautomer_a": "CS(=O)(=O)CC(O)=C[N+](=O)[O-]", "tautomer_b": "CS(=O)(=O)CC(=O)C[N+](=O)[O-]", "delta_h_a_to_b_kcal_per_mol": -0.1, "delta_g_a_to_b_kcal_per_mol": -1.0}
{"tautomer_a": "CS(=O)(=O)C=C(O)C=[N+]([O-])O", "tautomer_b": "CS(=O)(=O)CC(=O)C[N+](=O)[O-]", "delta_h_a_to_b_kcal_per_mol": -10.2, "delta_g_a_to_b_kcal_per_mol": -10.9}
{"tautomer_a": "CS(=O)(=O)CC(=O)C=[N+]([O-])O", "tautomer_b": "CS(=O)(=O)CC(=O)C[N+](=O)[O-]", "delta_h_a_to_b_kcal_per_mol": -3.5, "delta_g_a_to_b_kcal_per_mol": -4.5}
{"tautomer_a": "CS(=O)(=O)CC(O)=C=[N+]([O-])O", "tautomer_b": "CS(=O)(=O)CC(=O)C[N+](=O)[O-]", "delta_h_a_to_b_kcal_per_mol": -42.9, "delta_g_a_to_b_kcal_per_mol": -42.6}
{"tautomer_a": "NNc1ncc(CO)c(S(N)(=O)=O)c1N=C(O)c1ccccc1", "tautomer_b": "NNc1ncc(CO)c(S(N)(=O)=O)c1NC(=O)c1ccccc1", "delta_h_a_to_b_kcal_per_mol": -10.5, "delta_g_a_to_b_kcal_per_mol": -9.5}
{"tautomer_a": "NN=c1[nH]cc(CO)c(S(N)(=O)=O)c1NC(=O)c1ccccc1", "tautomer_b": "NNc1ncc(CO)c(S(N)(=O)=O)c1NC(=O)c1ccccc1", "delta_h_a_to_b_kcal_per_mol": -9.7, "delta_g_a_to_b_kcal_per_mol": -9.0}
{"tautomer_a": "NN=c1[nH]cc(CO)c(S(N)(=O)=O)c1N=C(O)c1ccccc1", "tautomer_b": "NNc1ncc(CO)c(S(N)(=O)=O)c1NC(=O)c1ccccc1", "delta_h_a_to_b_kcal_per_mol": -12.3, "delta_g_a_to_b_kcal_per_mol": -12.7}
{"tautomer_a": "Oc1nc(C2CO2)c(O)[nH]1", "tautomer_b": "O=C1NC(=O)C(C2CO2)N1", "delta_h_a_to_b_kcal_per_mol": -26.8, "delta_g_a_to_b_kcal_per_mol": -26.8}
{"tautomer_a": "O=C1N=C(O)NC1C1CO1", "tautomer_b": "O=C1NC(=O)C(C2CO2)N1", "delta_h_a_to_b_kcal_per_mol": -17.4, "delta_g_a_to_b_kcal_per_mol": -17.7}
{"tautomer_a": "O=c1[nH]c(O)c(C2CO2)[nH]1", "tautomer_b": "O=C1NC(=O)C(C2CO2)N1", "delta_h_a_to_b_kcal_per_mol": -20.2, "delta_g_a_to_b_kcal_per_mol": -19.8}
{"tautomer_a": "O=C1NC(O)=NC1C1CO1", "tautomer_b": "O=C1NC(=O)C(C2CO2)N1", "delta_h_a_to_b_kcal_per_mol": -15.9, "delta_g_a_to_b_kcal_per_mol": -16.2}
{"tautomer_a": "C=C(O)c1cc(Br)on1", "tautomer_b": "CC(=O)c1cc(Br)on1", "delta_h_a_to_b_kcal_per_mol": -9.5, "delta_g_a_to_b_kcal_per_mol": -10.3}
{"tautomer_a": "N=c1[nH]nccc1CNC1CCCCCC1", "tautomer_b": "Nc1nnccc1CNC1CCCCCC1", "delta_h_a_to_b_kcal_per_mol": -9.8, "delta_g_a_to_b_kcal_per_mol": -9.2}
{"tautomer_a": "COC(O)=C1CC(Br)CO1", "tautomer_b": "COC(=O)C1CC(Br)CO1", "delta_h_a_to_b_kcal_per_mol": -24.4, "delta_g_a_to_b_kcal_per_mol": -24.1}